Electron affinities of radicals, calculated (gas phase, 298.15 K, ±2 kJ/mol):

{"radical": "COc1ccc(CC(=O)[CH]F)cc1", "anion": "COc1ccc(CC(=O)[CH-]F)cc1", "electron_affinity_kj_per_mol": 187}
{"radical": "COc1ccc([CH]C(=O)CF)cc1", "anion": "COc1ccc([CH-]C(=O)CF)cc1", "electron_affinity_kj_per_mol": 207}
{"radical": "COc1ccc([CH]C(=O)Cl)cc1", "anion": "COc1ccc([CH-]C(=O)Cl)cc1", "electron_affinity_kj_per_mol": 240}